**Enthalpies of homolysis, computed (gas phase, 298.15 K, ±0.02 eV)**

**N#CC1CC(=O)N(O)C1**

| bond | radicals formed | enthalpy of homolysis (eV) |
| --- | --- | --- |
| N-O | N#CC1C[N]C(=O)C1 + [OH] | 3.003 |
| O-H | N#CC1CC(=O)N([O])C1 + [H] | 3.511 |
| C-H | N#C[C]1CC(=O)N(O)C1 + [H] | 3.930 |
| C-H | N#CC1[CH]N(O)C(=O)C1 + [H] | 4.094 |
| C-H | N#CC1[CH]C(=O)N(O)C1 + [H] | 4.208 |
| C-C | [C]#N + O=C1C[CH]CN1O | 5.039 |

**O=C(O)C1CC(C2CC2)CCC1=O**

| bond | radicals formed | enthalpy of homolysis (eV) |
| --- | --- | --- |
| C-C | O=[C]O + O=C1[CH]CC(C2CC2)CC1 | 3.583 |
| C-H | O=C(O)[C]1CC(C2CC2)CCC1=O + [H] | 3.724 |
| C-H | O=C(O)C1CC(C2CC2)C[CH]C1=O + [H] | 3.994 |
| C-H | O=C(O)C1C[C](C2CC2)CCC1=O + [H] | 4.198 |
| C-C | O=C(O)C1C[CH]CCC1=O + [CH]1CC1 | 4.286 |
| C-H | O=C(O)C1CC(C2CC2)[CH]CC1=O + [H] | 4.305 |
| C-H | O=C(O)C1[CH]C(C2CC2)CCC1=O + [H] | 4.321 |
| C-H | O=C(O)C1CC([C]2CC2)CCC1=O + [H] | 4.600 |
| C-H | O=C(O)C1CC(C2[CH]C2)CCC1=O + [H] | 4.724 |
| C-O | O=[C]C1CC(C2CC2)CCC1=O + [OH] | 4.732 |
| O-H | [O]C(=O)C1CC(C2CC2)CCC1=O + [H] | 4.790 |